# Computed bond dissociation enthalpy by substituent (gas phase, 298.15 K, ±0.5 kcal/mol)

| substituent | molecule | product | bond dissociation enthalpy (kcal/mol) |
| --- | --- | --- | --- |
| H | CSc1ccccc1 (methylthiobenzene) | CSc1[c]cccc1 + [H] | 111.2 |
| aminomethyl | CSc1cccc(CN)c1 | CSc1[c]ccc(CN)c1 + [H] | 112.4 |
| dimethylamino | CSc1cccc(N(C)C)c1 | CSc1[c]ccc(N(C)C)c1 + [H] | 112.4 |
| vinyl | C=Cc1cccc(SC)c1 | C=Cc1cc[c]c(SC)c1 + [H] | 112.5 |
| phenyl | CSc1cccc(-c2ccccc2)c1 | CSc1[c]ccc(-c2ccccc2)c1 + [H] | 112.5 |
| mercapto | CSc1cccc(S)c1 | CSc1[c]ccc(S)c1 + [H] | 112.9 |
| fluoro | CSc1cccc(F)c1 | CSc1[c]ccc(F)c1 + [H] | 113.3 |
| carboxy | CSc1cccc(C(=O)O)c1 | CSc1[c]ccc(C(=O)O)c1 + [H] | 113.4 |